Bonds broken and formed (calculated, gas phase, 298.15 K, bond dissociation enthalpies in kcal/mol, ±0.5 kcal/mol)

C=CC=CC=C[N+](=O)[O-] + BrBr -> C=CC=CBr + O=[N+]([O-])C=CBr: ΔH 6.5 kcal/mol
  broken: C-C in C=CC=CC=C[N+](=O)[O-] 121.8, Br-Br in BrBr 46.0
  formed: C-Br in C=CC=CBr 81.2, C-Br in O=[N+]([O-])C=CBr 80.1